**Effects of one substituent (calculated, gas phase, 298.15 K, ±0.5 kcal/mol)**

Bond dissociation enthalpy:

substituent,molecule,product,bond dissociation enthalpy (kcal/mol)
acetyl,CC(=O)c1cncc(F)c1,CC(=O)c1[c]c(F)cnc1 + [H],114.7
mercapto,Fc1cncc(S)c1,Fc1[c]c(S)cnc1 + [H],115.3
methyl,Cc1cncc(F)c1,Cc1[c]c(F)cnc1 + [H],114.4
ethyl,CCc1cncc(F)c1,CCc1[c]c(F)cnc1 + [H],114.5
methoxycarbonyl,COC(=O)c1cncc(F)c1,COC(=O)c1[c]c(F)cnc1 + [H],116.1
tert-butyl,CC(C)(C)c1cncc(F)c1,CC(C)(C)c1[c]c(F)cnc1 + [H],113.5
amino,Nc1cncc(F)c1,Nc1[c]c(F)cnc1 + [H],115.5
isopropyl,CC(C)c1cncc(F)c1,CC(C)c1[c]c(F)cnc1 + [H],114.1
vinyl,C=Cc1cncc(F)c1,C=Cc1[c]c(F)cnc1 + [H],114.4
chloro,Fc1cncc(Cl)c1,Fc1[c]c(Cl)cnc1 + [H],116.7
carboxy,O=C(O)c1cncc(F)c1,O=C(O)c1[c]c(F)cnc1 + [H],116.3
formyl,O=Cc1cncc(F)c1,O=Cc1[c]c(F)cnc1 + [H],115.3
methylthio,CSc1cncc(F)c1,CSc1[c]c(F)cnc1 + [H],114.4
hydroxymethyl,OCc1cncc(F)c1,OCc1[c]c(F)cnc1 + [H],115.5
acetoxy,CC(=O)Oc1cncc(F)c1,CC(=O)Oc1[c]c(F)cnc1 + [H],117.0
methoxy,COc1cncc(F)c1,COc1[c]c(F)cnc1 + [H],115.1
phenyl,Fc1cncc(-c2ccccc2)c1,Fc1[c]c(-c2ccccc2)cnc1 + [H],114.8
fluoro,Fc1cncc(F)c1,Fc1[c]c(F)cnc1 + [H],117.7
dimethylamino,CN(C)c1cncc(F)c1,CN(C)c1[c]c(F)cnc1 + [H],113.8
benzyl,Fc1cncc(Cc2ccccc2)c1,Fc1[c]c(Cc2ccccc2)cnc1 + [H],115.1

substituent,molecule,product,bond dissociation enthalpy (kcal/mol)
ethynyl,C#Cc1cccnc1S(C)=O,C#Cc1[c]ccnc1S(C)=O + [H],113.6
vinyl,C=Cc1cccnc1S(C)=O,C=Cc1[c]ccnc1S(C)=O + [H],111.5
fluoro,CS(=O)c1ncccc1F,CS(=O)c1ncc[c]c1F + [H],114.9
2-thienyl,CS(=O)c1ncccc1-c1cccs1,CS(=O)c1ncc[c]c1-c1cccs1 + [H],112.6
H,2-methylsulfinylpyridine (CS(=O)c1ccccn1),CS(=O)c1c[c]ccn1 + [H],112.0
silyl,CS(=O)c1ncccc1[SiH3],CS(=O)c1ncc[c]c1[SiH3] + [H],111.3

Hydrolysis of the C(=O)-O bond with O:

substituent,molecule,product,reaction enthalpy (kcal/mol)
cyclobutyl,CP(C)CC(=O)OC(=O)CC1CCC1,CP(C)CC(=O)O + O=C(O)CC1CCC1,-9.7
propynyl,CC#CCC(=O)OC(=O)CP(C)C,CC#CCC(=O)O + CP(C)CC(=O)O,-10.2
amino,CP(C)CC(=O)OC(=O)CN,CP(C)CC(=O)O + NCC(=O)O,-9.4
cyano,CP(C)CC(=O)OC(=O)CC#N,CP(C)CC(=O)O + N#CCC(=O)O,-9.2
H,CC(=O)OC(=O)CP(C)C,CC(=O)O + CP(C)CC(=O)O,-9.7
methylthio,CSCC(=O)OC(=O)CP(C)C,CP(C)CC(=O)O + CSCC(=O)O,-8.3
silyl,CP(C)CC(=O)OC(=O)C[SiH3],CP(C)CC(=O)O + O=C(O)C[SiH3],-9.7